Distorted molecules: calculated positions (pm), relaxed positions (pm), forces (nN, ±0.014) and work on the way back, half of force times distance (zJ); atoms in the order of the SMILES, hydrogens last

C=Cc1cccc(CC2CCC2)c1

29
positions, relaxed positions, forces, work
C -120.6 -357.0 117.6 -123.7 -358.8 121.6 4.805 -1.698 11.548 17
C -161.2 -333.2 3.5 -171.8 -320.7 2.8 -6.492 6.740 -12.729 81
C -127.9 -195.5 -73.6 -130.6 -202.6 -74.0 1.150 -8.008 4.620 26
C -199.0 -164.1 -185.8 -206.8 -163.7 -184.3 2.878 6.500 -0.377 -10
C -167.8 -43.2 -254.9 -171.8 -51.5 -258.6 -2.732 -3.464 -2.492 24
C -52.1 26.3 -225.9 -59.9 22.9 -223.6 -5.616 -0.134 -4.601 17
C 13.1 -19.3 -125.3 18.8 -14.7 -114.5 6.355 -2.926 12.479 79
C 122.0 65.3 -75.8 137.2 68.6 -73.5 9.727 -2.183 2.634 73
C 104.5 176.2 25.4 97.0 179.4 22.5 -7.126 0.216 -1.074 29
C 50.9 138.7 169.3 48.7 141.0 164.3 -4.357 3.132 -1.443 12
C 116.6 275.0 219.9 122.8 265.5 217.8 6.165 -7.896 -0.391 57
C 208.9 261.6 90.1 207.4 264.9 88.7 2.860 1.868 0.774 0
C -14.3 -132.2 -33.2 -17.4 -127.1 -41.3 -7.463 7.336 -13.120 83
H -50.4 -297.8 179.8 -47.3 -302.6 173.6 -0.434 -0.098 -1.616 5
H -154.1 -439.0 175.7 -160.8 -447.8 170.0 -0.738 -1.456 0.299 8
H -252.3 -382.0 -42.8 -249.9 -380.5 -42.8 2.332 -0.024 0.880 3
H -278.7 -222.0 -208.0 -294.1 -221.7 -211.6 -3.878 -2.428 -1.638 32
H -227.8 -21.1 -344.3 -231.5 -22.6 -343.9 0.350 0.172 0.794 -1
H -14.5 108.6 -279.4 -32.3 110.0 -281.8 0.038 1.517 -1.069 2
H 177.8 108.6 -155.0 184.2 112.4 -161.8 0.337 1.048 -2.085 10
H 222.2 -6.0 -34.0 211.9 5.4 -24.8 -4.492 2.363 -1.066 32
H 22.6 246.4 -28.5 23.0 244.3 -24.8 2.507 -1.820 2.269 7
H -66.1 124.8 179.7 -58.3 132.8 181.7 3.817 0.385 -0.145 16
H 101.5 52.4 204.1 97.3 49.1 197.6 0.851 -1.277 0.899 -3
H 56.8 354.0 234.4 56.9 352.1 221.4 -3.686 4.655 -0.730 0
H 177.3 268.8 311.6 174.9 256.7 312.8 -0.528 -0.476 -0.242 3
H 311.1 204.5 101.5 298.5 206.3 101.6 -3.217 1.613 0.517 22
H 231.5 361.1 47.3 232.5 360.4 42.9 0.065 -1.062 -0.446 1
H 51.4 -152.8 32.5 44.8 -157.4 41.9 6.521 -2.598 7.551 20

Sum of the work: 647 zJ. Energy above the relaxed shape: 656 zJ

O=C(O)N(c1ccc([N+](=O)[O-])cc1)[N+](=O)[O-]

21
positions, relaxed positions, forces, work
O -44.8 177.5 -221.0 -47.0 182.2 -220.8 -1.184 -0.018 -0.451 1
C -130.7 209.0 -145.4 -127.6 210.0 -137.5 0.434 1.116 3.988 17
O -212.7 309.7 -143.9 -217.8 304.9 -147.3 -1.628 -0.013 -0.251 5
N -128.4 142.3 -9.1 -127.2 132.7 -15.8 4.672 -4.970 -4.657 42
C -28.0 25.4 -8.0 -29.6 28.5 -1.8 -0.751 5.080 2.554 16
C 100.8 58.1 38.3 99.1 61.5 38.0 -0.737 2.861 -0.541 6
C 196.7 -37.8 50.2 194.1 -38.8 50.4 -5.544 -1.702 -1.344 8
C 155.4 -166.2 24.7 156.3 -169.2 22.5 2.137 -1.812 -1.221 5
N 265.3 -271.1 34.9 256.7 -276.0 35.5 -12.081 -5.086 -1.640 64
O 370.6 -247.2 75.5 368.7 -243.6 72.1 6.376 1.529 1.581 -6
O 212.3 -386.7 14.1 221.5 -389.8 9.0 3.589 2.685 0.312 12
C 28.6 -203.6 -19.6 28.1 -203.3 -17.8 0.017 -0.848 -0.292 0
C -66.5 -101.7 -34.5 -66.1 -102.3 -30.2 3.153 -1.278 0.847 3
N -212.7 149.4 93.3 -209.5 154.3 94.3 -1.572 6.160 -1.717 12
O -298.4 243.1 87.7 -294.8 242.9 86.3 0.043 -1.318 -0.688 1
O -190.8 87.1 189.3 -191.2 83.8 190.3 0.233 -3.672 3.928 8
H -270.8 304.0 -59.3 -271.0 306.6 -65.1 1.320 -0.083 -1.223 3
H 132.9 161.8 59.9 124.6 164.5 58.1 -1.199 -0.991 -0.361 4
H 290.0 -15.5 78.1 295.4 -17.8 80.7 5.427 1.024 1.639 16
H 2.7 -309.3 -44.5 4.3 -306.3 -38.8 0.738 1.935 0.681 5
H -162.6 -127.0 -59.5 -167.0 -124.6 -61.8 -3.439 -0.603 -1.145 8

Sum of the work: 229 zJ. Energy above the relaxed shape: 229 zJ

C=C[C@@H](OC/C=C\c1cccs1)c1ccccc1

34
positions, relaxed positions, forces, work
C -76.1 98.8 398.3 -74.6 97.7 408.8 -15.130 6.102 15.930 69
C 12.3 62.9 326.2 16.1 67.5 316.1 18.464 -3.956 -14.418 99
C 12.6 21.0 178.5 -15.4 16.7 178.7 -12.169 -8.923 7.366 190
O -150.4 1.3 171.7 -156.2 4.6 166.0 0.860 -0.333 -3.600 7
C -184.9 -60.6 42.8 -194.5 -63.5 47.2 -8.283 4.346 3.514 41
C -170.7 -200.1 55.4 -166.8 -210.1 59.7 1.245 -8.594 2.198 50
C -100.5 -283.4 -28.3 -88.4 -284.6 -19.5 4.293 -5.092 2.372 39
C -16.8 -255.2 -154.7 -18.1 -239.4 -139.4 -0.290 -5.387 12.512 53
C -51.3 -153.8 -218.0 -57.1 -153.6 -239.1 -3.618 10.182 -16.182 182
C 40.4 -141.8 -337.3 43.2 -132.7 -337.4 2.159 8.918 -3.213 44
C 168.4 -181.8 -316.4 157.0 -203.6 -311.7 -4.543 -3.804 5.662 81
S 152.4 -280.5 -166.5 142.4 -296.1 -168.6 1.818 -2.118 -0.493 8
C 33.9 106.1 72.8 41.7 108.4 72.2 -2.621 8.421 2.980 -1
C 114.3 55.2 -12.0 137.0 62.7 -18.1 15.746 -2.937 -9.633 197
C 187.4 142.5 -103.0 186.8 147.2 -117.1 -1.516 2.151 -5.823 47
C 137.6 275.8 -127.6 140.7 277.9 -126.2 5.732 -9.481 0.225 -1
C 62.0 319.4 -34.9 45.0 324.1 -36.0 -14.285 10.952 7.430 143
C -4.1 247.0 64.4 -4.1 239.8 62.8 2.007 -4.729 -0.103 17
H -190.6 93.5 394.7 -180.1 85.7 389.4 3.179 -0.193 -1.631 22
H -55.3 139.1 505.6 -44.0 134.5 505.6 0.287 -1.182 -3.089 4
H 127.0 72.7 336.0 121.8 80.2 336.4 -2.800 0.335 2.247 9
H 27.2 -96.6 166.3 31.1 -82.0 166.5 1.753 4.407 0.135 36
H -143.9 -19.9 -43.9 -143.7 -20.2 -39.0 2.144 1.407 -1.640 -4
H -306.9 -33.3 23.2 -301.5 -45.6 36.8 4.689 -0.990 1.256 27
H -209.6 -256.3 158.4 -211.0 -257.7 146.5 1.439 2.918 -4.560 24
H -64.6 -391.8 14.6 -72.1 -388.1 8.4 -2.626 4.025 -1.410 22
H -146.5 -98.4 -240.1 -155.4 -109.3 -243.2 1.133 -1.708 1.817 1
H 47.9 -49.5 -423.9 30.9 -68.8 -423.4 -2.171 -4.281 3.469 61
H 251.3 -214.2 -368.2 247.8 -207.0 -369.5 2.566 0.473 -2.485 -1
H 186.6 -36.7 4.4 171.5 -39.8 -12.4 -4.026 1.837 -0.152 29
H 263.3 125.3 -189.6 260.2 110.3 -187.4 -1.777 -1.789 3.440 20
H 176.1 340.2 -193.4 178.9 343.7 -203.0 2.589 3.065 -4.429 30
H 2.7 437.2 -46.0 9.0 425.8 -42.7 3.629 -5.188 0.439 42
H -78.7 276.9 135.8 -78.3 275.0 133.1 0.120 1.146 -0.128 -1

Sum of the work: 1586 zJ. Energy above the relaxed shape: 1668 zJ

CC#CCO/C=C/F

15
positions, relaxed positions, forces, work
C -166.7 -48.6 245.8 -162.3 -60.9 237.7 -2.991 -10.478 -4.676 77
C -131.8 -48.4 105.2 -124.0 -41.7 98.3 -4.012 1.180 8.108 -40
C -88.1 -25.7 0.6 -91.6 -25.0 -16.7 4.596 1.308 -11.425 91
C -45.6 -7.1 -141.2 -52.9 -4.5 -156.3 -4.692 1.634 -5.315 59
O 15.8 120.2 -178.5 21.5 114.6 -177.4 6.527 -4.287 4.617 33
C 167.6 107.5 -124.2 148.8 114.6 -130.4 -13.630 17.730 -13.372 233
C 216.8 25.1 -51.2 208.6 18.3 -60.7 -10.446 -16.319 4.219 78
F 331.1 42.0 -22.0 337.5 35.4 -24.8 15.314 0.066 5.673 41
H -75.9 -60.8 287.2 -74.4 -61.3 301.8 4.436 -0.336 3.893 32
H -222.5 -159.5 253.3 -214.1 -155.8 250.3 2.120 4.266 0.677 16
H -229.6 15.8 290.8 -228.5 18.9 270.7 -2.953 4.194 1.324 -8
H -142.6 9.7 -209.5 -141.6 6.2 -218.3 2.447 -1.432 2.835 -9
H 6.9 -91.4 -197.8 4.7 -90.1 -192.7 -0.666 1.346 2.373 8
H 202.0 214.6 -158.2 202.0 204.9 -156.2 0.106 -4.282 1.548 22
H 152.6 -85.6 -26.4 166.0 -74.1 -25.6 3.844 5.412 -0.481 57

Sum of the work: 690 zJ. Energy above the relaxed shape: 721 zJ